Enthalpies of homolysis (calculated, isolated molecules, 298.15 K, some bonds left out, ±0.02 eV):

**C=Cc1ccc(CN)cn1**

| bond | radicals formed | enthalpy of homolysis (eV) |
| --- | --- | --- |
| C-C | [CH]=C + NCc1cc[c]nc1 | 4.879 |
| C-C | C=Cc1cc[c]cn1 + [CH2]N | 4.182 |
| C-N | [CH2]c1ccc(C=C)nc1 + [NH2] | 3.124 |
| C-H | [CH]=Cc1ccc(CN)cn1 + [H] | 4.826 |
| C-H | C=Cc1[c]cc(CN)cn1 + [H] | 4.884 |
| C-H | C=Cc1c[c]c(CN)cn1 + [H] | 4.860 |
| C-H | C=Cc1ccc([CH]N)cn1 + [H] | 3.438 |
| N-H | C=Cc1ccc(C[NH])cn1 + [H] | 4.345 |
| C-H | C=Cc1ccc(CN)[c]n1 + [H] | 4.607 |

**C=Cc1ccc(CO)cn1**

| bond | radicals formed | enthalpy of homolysis (eV) |
| --- | --- | --- |
| C-C | [CH]=C + OCc1cc[c]nc1 | 4.882 |
| C-C | C=Cc1cc[c]cn1 + [CH2]O | 4.339 |
| C-O | [CH2]c1ccc(C=C)nc1 + [OH] | 3.466 |
| C-H | [CH]=Cc1ccc(CO)cn1 + [H] | 4.826 |
| C-H | C=Cc1[c]cc(CO)cn1 + [H] | 4.892 |
| C-H | C=Cc1c[c]c(CO)cn1 + [H] | 4.886 |
| C-H | C=Cc1ccc([CH]O)cn1 + [H] | 3.539 |
| O-H | C=Cc1ccc(C[O])cn1 + [H] | 4.569 |
| C-H | C=Cc1ccc(CO)[c]n1 + [H] | 4.614 |

**C=Cc1ccc(Cl)cn1**

| bond | radicals formed | enthalpy of homolysis (eV) |
| --- | --- | --- |
| C-C | [CH]=C + Clc1cc[c]nc1 | 4.917 |
| C-Cl | C=Cc1cc[c]cn1 + [Cl] | 4.205 |
| C-H | [CH]=Cc1ccc(Cl)cn1 + [H] | 4.829 |
| C-H | C=[C]c1ccc(Cl)cn1 + [H] | 4.595 |
| C-H | C=Cc1[c]cc(Cl)cn1 + [H] | 4.887 |
| C-H | C=Cc1c[c]c(Cl)cn1 + [H] | 4.939 |
| C-H | C=Cc1ccc(Cl)[c]n1 + [H] | 4.682 |

**C=Cc1ccc(F)cn1**

| bond | radicals formed | enthalpy of homolysis (eV) |
| --- | --- | --- |
| C-C | [CH]=C + Fc1cc[c]nc1 | 4.916 |
| C-F | C=Cc1cc[c]cn1 + [F] | 5.450 |
| C-H | [CH]=Cc1ccc(F)cn1 + [H] | 4.826 |
| C-H | C=[C]c1ccc(F)cn1 + [H] | 4.616 |
| C-H | C=Cc1[c]cc(F)cn1 + [H] | 4.884 |
| C-H | C=Cc1c[c]c(F)cn1 + [H] | 4.972 |
| C-H | C=Cc1ccc(F)[c]n1 + [H] | 4.665 |

**C=Cc1ccc(F)nc1**

| bond | radicals formed | enthalpy of homolysis (eV) |
| --- | --- | --- |
| C-C | [CH]=C + Fc1cc[c]cn1 | 5.106 |
| C-F | C=Cc1cc[c]nc1 + [F] | 5.485 |
| C-H | [CH]=Cc1ccc(F)nc1 + [H] | 4.812 |
| C-H | C=[C]c1ccc(F)nc1 + [H] | 4.528 |
| C-H | C=Cc1[c]cc(F)nc1 + [H] | 4.876 |
| C-H | C=Cc1c[c]c(F)nc1 + [H] | 4.980 |
| C-H | C=Cc1[c]nc(F)cc1 + [H] | 4.689 |

**C=Cc1ccc(N(C)C)nc1**

| bond | radicals formed | enthalpy of homolysis (eV) |
| --- | --- | --- |
| C-C | [CH]=C + CN(C)c1cc[c]cn1 | 5.126 |
| C-N | C=Cc1cc[c]nc1 + C[N]C | 4.193 |
| C-N | C=Cc1ccc([N]C)nc1 + [CH3] | 3.136 |
| C-H | [CH]=Cc1ccc(N(C)C)nc1 + [H] | 4.839 |
| C-H | C=[C]c1ccc(N(C)C)nc1 + [H] | 4.495 |
| C-H | C=Cc1[c]cc(N(C)C)nc1 + [H] | 4.832 |
| C-H | C=Cc1c[c]c(N(C)C)nc1 + [H] | 4.811 |
| C-H | [CH2]N(C)c1ccc(C=C)cn1 + [H] | 3.925 |
| C-H | C=Cc1[c]nc(N(C)C)cc1 + [H] | 4.605 |